Calculated conformers (isolated molecules, atoms numbered as in the SMILES, hydrogens last, machine-learned potential, ±0.1 kcal/mol):

O=C(O)CC(=O)CC(=O)F:

conformer: shape | ΔE (kcal/mol)
1: O1-C2-O3-H11 1°; O1-C2-C4-C5 3°; C2-C4-C5-O6 138°; C4-C5-C7-C8 -39°; C5-C7-C8-O9 -3° | 0.00
2: O1-C2-O3-H11 1°; O1-C2-C4-C5 119°; C2-C4-C5-O6 -124°; C4-C5-C7-C8 49°; C5-C7-C8-O9 9° | 2.04
3: O1-C2-O3-H11 0°; O1-C2-C4-C5 -137°; C2-C4-C5-O6 92°; C4-C5-C7-C8 -66°; C5-C7-C8-O9 6° | 2.13

CC(=O)/C=N/C(=O)Cc1ccco1:

1: C1-C2-C4-N5 1°; C4-N5-C6-O7 -72°; N5-C6-C8-C9 -41°; C6-C8-C9-C10 118° | 0.00
2: C1-C2-C4-N5 2°; C4-N5-C6-O7 76°; N5-C6-C8-C9 46°; C6-C8-C9-C10 -117° | 0.01
3: C1-C2-C4-N5 2°; C4-N5-C6-O7 76°; N5-C6-C8-C9 47°; C6-C8-C9-C10 -120° | 0.02

CC(=O)/C=N\C(=O)Cc1ccco1:

1: C1-C2-C4-N5 -20°; C4-N5-C6-O7 86°; N5-C6-C8-C9 83°; C6-C8-C9-C10 106° | 0.00
2: C1-C2-C4-N5 -168°; C4-N5-C6-O7 92°; N5-C6-C8-C9 17°; C6-C8-C9-C10 93° | 0.26
3: C1-C2-C4-N5 -17°; C4-N5-C6-O7 87°; N5-C6-C8-C9 71°; C6-C8-C9-C10 -85° | 0.37
4: C1-C2-C4-N5 -163°; C4-N5-C6-O7 88°; N5-C6-C8-C9 -72°; C6-C8-C9-C10 -89° | 1.96

FC(F)(F)[C@@H]1C=CCC[C@H]1Cc1ccccc1:

1: F1-C2-C5-C6 -55°; C9-C10-C11-C12 -172°; C10-C11-C12-C13 68° | 0.00
2: F1-C2-C5-C6 -55°; C9-C10-C11-C12 -59°; C10-C11-C12-C13 -68° | 0.17
3: F1-C2-C5-C6 65°; C9-C10-C11-C12 65°; C10-C11-C12-C13 -86° | 0.84
4: F1-C2-C5-C6 -52°; C9-C10-C11-C12 -63°; C10-C11-C12-C13 110° | 0.93

C=CCCC(=S)OCc1ccccc1:

1: C1-C2-C3-C4 -114°; C2-C3-C4-C5 57°; C3-C4-C5-S6 73°; C4-C5-O7-C8 172°; C5-O7-C8-C9 -90° | 0.00
2: C1-C2-C3-C4 118°; C2-C3-C4-C5 -57°; C3-C4-C5-S6 128°; C4-C5-O7-C8 177°; C5-O7-C8-C9 -173° | 0.37
3: C1-C2-C3-C4 117°; C2-C3-C4-C5 -58°; C3-C4-C5-S6 125°; C4-C5-O7-C8 178°; C5-O7-C8-C9 -179° | 0.53
4: C1-C2-C3-C4 -115°; C2-C3-C4-C5 -177°; C3-C4-C5-S6 -98°; C4-C5-O7-C8 -176°; C5-O7-C8-C9 -179° | 0.96
5: C1-C2-C3-C4 -117°; C2-C3-C4-C5 -180°; C3-C4-C5-S6 100°; C4-C5-O7-C8 176°; C5-O7-C8-C9 -177° | 1.04

O=CCC(=O)C[C@@H](O)c1ccncc1:

1: O1-C2-C3-C4 5°; C2-C3-C4-O5 104°; C3-C4-C6-C7 169°; C4-C6-C7-O8 62°; C6-C7-O8-H21 -63°; hydrogen bond O8-H···O5 2.08 Å | 0.00
2: O1-C2-C3-C4 122°; C2-C3-C4-O5 69°; C3-C4-C6-C7 172°; C4-C6-C7-O8 61°; C6-C7-O8-H21 -64°; hydrogen bond O8-H···O5 2.11 Å | 0.64
3: O1-C2-C3-C4 126°; C2-C3-C4-O5 1°; C3-C4-C6-C7 -117°; C4-C6-C7-O8 -66°; C6-C7-O8-H21 38°; hydrogen bond O8-H···O5 2.00 Å | 1.71
4: O1-C2-C3-C4 102°; C2-C3-C4-O5 78°; C3-C4-C6-C7 61°; C4-C6-C7-O8 -73°; C6-C7-O8-H21 87°; hydrogen bond O8-H···O1 1.94 Å | 2.21